Distorted molecules: calculated positions (Å) and forces (eV/Å, ±0.009); atoms in the order of the SMILES, hydrogens last

## COC/C=C\N(C)CC(F)(F)F

Energy above the relaxed shape: 8.380 eV

24
positions, forces
C 1.447 3.340 0.331 -1.694 -5.812 -3.660
O 0.159 2.701 0.701 0.177 -1.023 -5.140
C -0.230 1.956 -0.838 -2.089 1.744 3.729
C 0.650 0.835 -1.092 0.312 0.388 -0.257
C 0.856 -0.409 -0.664 -3.114 -3.730 0.455
N -0.094 -1.222 0.409 5.343 21.193 -7.827
C -0.711 -0.193 1.133 -8.236 -10.553 1.681
C 0.115 -2.381 0.549 -2.689 -12.489 -1.805
C -1.057 -3.074 -0.450 -0.375 2.166 2.731
F -2.268 -2.639 -0.009 -0.127 0.034 -0.158
F -0.980 -2.732 -1.719 0.575 0.843 -0.678
F -1.039 -4.329 -0.400 -0.126 -4.337 0.135
H 2.199 2.533 0.127 -0.521 0.698 -0.041
H 1.562 3.632 1.213 2.396 3.901 6.838
H 1.391 3.993 -0.474 -0.263 1.466 -1.087
H -0.299 2.803 -1.577 0.665 -1.072 0.794
H -1.258 1.652 -0.575 0.552 0.159 -0.299
H 1.271 0.997 -1.915 1.101 0.386 -1.220
H 1.297 -1.076 -1.462 0.137 0.437 1.581
H -1.888 -0.236 0.779 2.540 0.924 0.566
H -0.898 -1.060 1.976 -0.444 2.985 0.250
H -0.528 0.679 1.529 2.744 4.501 1.289
H -0.031 -2.643 1.524 -0.325 -2.066 2.700
H 0.829 -2.859 0.005 3.460 -0.742 -0.577

## C=C(C)[C@H]1C(=O)NC(=O)[C@@H]1P(C)C

Energy above the relaxed shape: 0.740 eV

27
positions, forces
C -3.048 0.030 -1.198 -4.571 -2.475 -0.442
C -1.922 0.609 -1.079 4.096 2.437 0.222
C -1.691 2.139 -1.178 -1.585 -2.288 -3.730
C -0.668 -0.205 -0.821 -0.094 0.007 -0.663
C 0.453 0.118 -1.821 0.012 -0.764 -3.774
O 0.441 -0.124 -3.051 -0.061 0.642 3.158
N 1.515 0.718 -1.170 -2.729 -0.989 1.486
C 1.239 0.851 0.184 3.143 1.622 2.128
O 2.049 1.431 0.966 -2.576 -1.582 -2.041
C -0.035 0.121 0.508 0.548 -0.043 1.255
P 0.279 -1.482 1.491 0.756 0.575 -0.009
C 1.123 -0.804 2.990 -0.414 -0.758 0.822
C 1.783 -2.133 0.608 -0.976 0.317 -1.016
H -3.222 -1.072 -1.133 0.569 1.012 -0.052
H -3.983 0.572 -1.378 0.441 0.045 0.107
H -1.219 2.499 -0.354 1.323 1.201 2.340
H -1.078 2.325 -2.110 -0.495 -0.057 1.069
H -2.668 2.603 -1.348 0.315 0.140 0.249
H -0.930 -1.268 -0.929 0.198 0.277 0.029
H 2.293 1.112 -1.600 1.373 0.604 -0.814
H -0.643 0.740 1.187 0.105 -0.203 -0.336
H 1.954 -0.126 2.794 -0.052 -0.193 -0.123
H 1.447 -1.694 3.601 -0.144 0.882 -0.627
H 0.376 -0.279 3.608 0.252 -0.127 -0.235
H 2.598 -1.406 0.556 -0.035 -0.214 0.198
H 2.066 -3.049 1.110 0.240 -0.104 0.023
H 1.467 -2.382 -0.437 0.364 0.035 0.780

## C=C[C@H](CC(C)=O)S/C=C/c1ccc(C#N)cc1

Energy above the relaxed shape: 1.956 eV

33
positions, forces
C -2.330 2.443 1.492 -0.899 0.080 0.513
C -1.114 2.758 1.937 -2.100 -1.598 0.193
C -0.051 2.687 0.998 5.804 7.353 2.933
C -0.160 2.990 -0.417 -1.311 -1.612 -1.675
C 1.105 3.385 -1.162 0.387 0.023 0.395
C 1.580 2.458 -2.244 -0.068 0.010 0.006
O 1.686 4.407 -0.873 -0.139 -0.084 -0.037
S 1.381 1.727 1.504 -0.951 -0.563 -0.429
C 0.547 0.268 1.044 0.708 -0.865 0.133
C 1.187 -0.811 0.567 -0.147 -0.153 -0.008
C 0.550 -2.093 0.263 -0.002 0.004 -0.083
C -0.739 -2.424 0.706 0.045 0.007 -0.006
C -1.319 -3.631 0.361 -0.002 -0.025 -0.013
C -0.615 -4.545 -0.429 -0.007 0.011 0.013
C -1.214 -5.798 -0.784 0.011 0.025 0.002
N -1.700 -6.808 -1.074 -0.008 -0.017 -0.002
C 0.676 -4.240 -0.861 0.006 -0.039 -0.009
C 1.247 -3.026 -0.513 -0.002 0.009 0.006
H -3.150 2.305 2.182 -0.157 0.269 -0.066
H -2.548 2.329 0.440 0.049 -0.157 -0.004
H -0.942 2.857 3.002 0.320 0.024 -0.209
H 0.583 3.905 1.361 -1.320 -2.687 -0.701
H -0.527 2.023 -0.762 -0.186 -0.016 -1.270
H -0.921 3.742 -0.641 0.005 -0.030 0.249
H 0.793 2.321 -2.986 -0.003 -0.007 -0.008
H 2.477 2.850 -2.713 -0.006 0.013 0.013
H 1.777 1.480 -1.802 -0.009 0.007 0.001
H -0.524 0.266 1.216 0.011 0.007 0.027
H 2.252 -0.747 0.370 -0.004 -0.003 0.025
H -1.284 -1.740 1.340 -0.010 0.003 0.003
H -2.311 -3.881 0.707 -0.009 -0.001 0.003
H 1.221 -4.952 -1.464 -0.005 0.009 0.005
H 2.246 -2.790 -0.851 0.000 0.000 -0.001